# Geometry (computed, isolated molecules, Å, at the energy minimum)

## COC[C@H](F)CCC#N, C6H10FNO

Rotational constants (GHz): 1.740, 1.481, 0.936

19
C6H10FNO
C 0.08 0.69 1.55
H -0.60 1.41 1.11
C -0.56 0.25 -2.53
C 0.90 -0.06 -0.75
H 1.81 -0.12 -1.36
F 2.17 -0.36 1.19
H -1.26 -0.44 2.79
O -0.05 0.79 -1.32
H 0.23 0.12 -3.26
H -1.29 0.97 -2.91
C -0.65 -0.60 1.91
H 0.07 -1.39 2.15
N -2.24 -1.48 0.02
C -1.54 -1.09 0.85
H 1.76 1.47 0.48
H -1.06 -0.70 -2.35
C 1.25 0.51 0.61
H 0.47 1.12 2.47
H 0.51 -1.08 -0.64

## COC[C@H](F)CCO, C5H11FO2

Rotational constants (GHz): 2.304, 1.809, 1.310

19
C5H11FO2
H 0.42 2.31 -0.40
C 0.59 -1.00 -1.54
O 1.26 -1.80 -0.59
H -2.11 -0.47 0.74
H 0.94 -1.34 -2.51
H -1.84 0.02 2.43
C 0.26 0.84 1.09
H -0.31 1.53 1.72
H 0.67 0.98 -2.36
C 0.89 0.49 -1.41
H 1.32 0.92 1.36
C -1.51 -0.65 1.63
H -0.49 -1.16 -1.51
F -1.24 1.23 -0.69
O -0.12 -0.49 1.38
C 0.12 1.26 -0.35
H 0.85 -1.60 0.27
H 1.96 0.61 -1.22
H -1.64 -1.68 1.96

## COCC(F)COC, C5H11FO2

Rotational constants (GHz): 2.456, 1.324, 0.960

19
C5H11FO2
H 0.57 1.13 -0.88
C 1.88 -1.89 1.00
H 1.84 -2.94 0.70
C -0.12 -1.41 -0.10
H -1.83 -0.73 -1.16
H -0.22 -2.46 -0.41
H 0.17 2.84 0.74
O 1.24 -1.07 0.04
C -0.90 2.64 0.63
H -0.94 1.51 -1.75
F -0.25 -0.85 -2.39
C -0.76 -0.53 -1.14
H -0.65 -1.27 0.85
H 2.91 -1.56 1.06
H 1.41 -1.79 1.98
O -1.13 1.29 0.30
H -1.30 3.30 -0.14
C -0.51 0.94 -0.92
H -1.41 2.84 1.57

## COC[C@H](F)COC(C)=O, C6H11FO3

Rotational constants (GHz): 1.733, 0.747, 0.619

21
C6H11FO3
C -1.39 0.46 -1.95
O -0.50 -0.19 -1.18
F 0.70 -2.57 -0.23
H 1.79 1.71 1.82
C 0.05 -1.67 0.60
H 1.87 -1.28 1.65
H -0.33 2.20 -2.51
O 0.43 0.16 2.03
H -1.72 -1.75 -0.60
H -1.43 1.57 -3.75
H 2.11 0.59 3.16
C -0.71 1.30 -2.98
H -0.39 -2.24 1.43
C -1.07 -1.00 -0.15
H 0.75 1.73 3.26
H 1.54 -0.16 0.31
O -2.58 0.37 -1.79
C 1.32 1.09 2.60
H 0.13 0.76 -3.41
C 1.09 -0.71 1.14
H -1.65 -0.38 0.53

## COC[C@H](F)CS, C4H9FOS

Rotational constants (GHz): 2.419, 1.542, 1.044

16
C4H9FOS
H -0.57 -0.34 1.94
H -1.79 -1.36 -0.02
H 1.94 -2.26 -0.66
H 1.08 1.19 -0.99
H 0.95 -1.57 -1.96
O 0.83 -0.67 -0.10
H 2.42 -0.73 -1.42
C -1.22 0.39 1.45
H -1.69 1.01 2.22
C 1.57 -1.34 -1.09
H -0.43 0.35 -1.38
C 0.29 0.54 -0.58
S -2.56 -0.45 0.59
H -1.01 2.07 0.12
C -0.39 1.28 0.54
F 0.57 1.89 1.33

## COCC[C@H](F)C(C)=O, C6H11FO2

Rotational constants (GHz): 1.948, 1.486, 1.154

20
C6H11FO2
C 1.26 -0.49 -0.92
C 0.96 0.99 -0.75
H -0.24 -1.03 2.06
H -1.94 -0.56 2.29
O -1.79 1.02 0.32
C 0.51 1.32 0.66
C -0.84 0.71 1.00
H -0.41 -1.74 -2.52
H 0.18 1.32 -1.43
O 0.17 -1.31 -0.58
H 0.41 2.40 0.78
H -1.28 -0.38 -1.75
H 2.07 -0.77 -0.25
C -0.83 -1.36 -1.58
H -0.62 0.34 3.09
H 1.86 1.57 -0.98
H 1.58 -0.69 -1.95
F 1.48 0.90 1.56
C -0.92 -0.20 2.19
H -1.60 -2.04 -1.23